Conformers, calculated (gas phase, atoms numbered as in the SMILES, hydrogens last, ±0.4 kJ/mol):

**C=C[C@@H](S/C=C\CC)[Si](C)(C)C**

conformer  shape                                                                                         ΔE (kJ/mol)
1          C1-C2-C3-S4 128°; C2-C3-S4-C5 -59°; C3-S4-C5-C6 161°; C5-C6-C7-C8 -133°; C2-C3-Si9-C10 -177°  0.0
2          C1-C2-C3-S4 125°; C2-C3-S4-C5 -64°; C3-S4-C5-C6 -177°; C5-C6-C7-C8 108°; C2-C3-Si9-C10 176°   0.1
3          C1-C2-C3-S4 126°; C2-C3-S4-C5 -63°; C3-S4-C5-C6 -177°; C5-C6-C7-C8 -119°; C2-C3-Si9-C10 -63°  0.2
4          C1-C2-C3-S4 -15°; C2-C3-S4-C5 -64°; C3-S4-C5-C6 157°; C5-C6-C7-C8 -129°; C2-C3-Si9-C10 168°   1.8
5          C1-C2-C3-S4 -14°; C2-C3-S4-C5 -70°; C3-S4-C5-C6 -161°; C5-C6-C7-C8 110°; C2-C3-Si9-C10 168°   2.4

**C=C[C@@H](S/C=C\CC)c1ccc(N)cc1**

conformer  shape                                                                                       ΔE (kJ/mol)
1          C1-C2-C3-S4 115°; C2-C3-S4-C5 -62°; C3-S4-C5-C6 -153°; C5-C6-C7-C8 128°; C2-C3-C9-C10 -66°  0.0
2          C1-C2-C3-S4 -127°; C2-C3-S4-C5 -173°; C3-S4-C5-C6 156°; C5-C6-C7-C8 97°; C2-C3-C9-C10 108°  0.6
3          C1-C2-C3-S4 7°; C2-C3-S4-C5 71°; C3-S4-C5-C6 115°; C5-C6-C7-C8 -118°; C2-C3-C9-C10 147°     1.1
4          C1-C2-C3-S4 116°; C2-C3-S4-C5 -61°; C3-S4-C5-C6 155°; C5-C6-C7-C8 -132°; C2-C3-C9-C10 118°  1.3
5          C1-C2-C3-S4 109°; C2-C3-S4-C5 175°; C3-S4-C5-C6 179°; C5-C6-C7-C8 -115°; C2-C3-C9-C10 -67°  3.2

**C=C[C@@H](S/C=C/CC)c1ccc(OC)cc1**

conformer  shape                                                                                        ΔE (kJ/mol)
1          C1-C2-C3-S4 -127°; C2-C3-S4-C5 -174°; C3-S4-C5-C6 137°; C5-C6-C7-C8 123°; C2-C3-C9-C10 -70°  0.0
2          C1-C2-C3-S4 -128°; C2-C3-S4-C5 -177°; C3-S4-C5-C6 133°; C5-C6-C7-C8 2°; C2-C3-C9-C10 113°    0.2
3          C1-C2-C3-S4 111°; C2-C3-S4-C5 174°; C3-S4-C5-C6 135°; C5-C6-C7-C8 120°; C2-C3-C9-C10 -62°    1.2
4          C1-C2-C3-S4 113°; C2-C3-S4-C5 -60°; C3-S4-C5-C6 142°; C5-C6-C7-C8 123°; C2-C3-C9-C10 -59°    1.5
5          C1-C2-C3-S4 114°; C2-C3-S4-C5 -60°; C3-S4-C5-C6 137°; C5-C6-C7-C8 2°; C2-C3-C9-C10 118°      1.7

**C=C[C@@H](S/C=C\CC)c1ccc(OC)cc1**

conformer  shape                                                                                         ΔE (kJ/mol)
1          C1-C2-C3-S4 113°; C2-C3-S4-C5 -63°; C3-S4-C5-C6 -153°; C5-C6-C7-C8 132°; C2-C3-C9-C10 117°    0.0
2          C1-C2-C3-S4 116°; C2-C3-S4-C5 -61°; C3-S4-C5-C6 177°; C5-C6-C7-C8 105°; C2-C3-C9-C10 118°     1.8
3          C1-C2-C3-S4 -125°; C2-C3-S4-C5 -171°; C3-S4-C5-C6 179°; C5-C6-C7-C8 -112°; C2-C3-C9-C10 104°  2.4
4          C1-C2-C3-S4 109°; C2-C3-S4-C5 175°; C3-S4-C5-C6 -145°; C5-C6-C7-C8 129°; C2-C3-C9-C10 112°    2.5
5          C1-C2-C3-S4 -5°; C2-C3-S4-C5 -68°; C3-S4-C5-C6 153°; C5-C6-C7-C8 -129°; C2-C3-C9-C10 140°     2.6

**C=C[C@@H](S/C=C/CCO)C(=O)O**

conformer  shape                                                                                                                                                      ΔE (kJ/mol)
1          C1-C2-C3-S4 112°; C2-C3-S4-C5 96°; C3-S4-C5-C6 102°; C5-C6-C7-C8 121°; C6-C7-C8-O9 -52°; hydrogen bond O9-H···O11 2.18 Å; hydrogen bond O12-H···O9 1.87 Å  0.0
2          C1-C2-C3-S4 108°; C2-C3-S4-C5 66°; C3-S4-C5-C6 128°; C5-C6-C7-C8 24°; C6-C7-C8-O9 64°; hydrogen bond O9-H···O11 2.13 Å                                     9.9
3          C1-C2-C3-S4 113°; C2-C3-S4-C5 178°; C3-S4-C5-C6 -143°; C5-C6-C7-C8 103°; C6-C7-C8-O9 -65°                                                                  14.1
4          C1-C2-C3-S4 112°; C2-C3-S4-C5 57°; C3-S4-C5-C6 -136°; C5-C6-C7-C8 117°; C6-C7-C8-O9 63°                                                                    15.8
5          C1-C2-C3-S4 110°; C2-C3-S4-C5 66°; C3-S4-C5-C6 104°; C5-C6-C7-C8 110°; C6-C7-C8-O9 64°                                                                     17.7

**C=C[C@@H](S/C=C/CCO)C1CC1**

conformer  shape                                                                                        ΔE (kJ/mol)
1          C1-C2-C3-S4 117°; C2-C3-S4-C5 -66°; C3-S4-C5-C6 179°; C5-C6-C7-C8 104°; C6-C7-C8-O9 -63°     0.0
2          C1-C2-C3-S4 113°; C2-C3-S4-C5 -63°; C3-S4-C5-C6 -143°; C5-C6-C7-C8 116°; C6-C7-C8-O9 63°     2.2
3          C1-C2-C3-S4 115°; C2-C3-S4-C5 79°; C3-S4-C5-C6 137°; C5-C6-C7-C8 106°; C6-C7-C8-O9 -60°      2.9
4          C1-C2-C3-S4 -117°; C2-C3-S4-C5 -150°; C3-S4-C5-C6 -160°; C5-C6-C7-C8 101°; C6-C7-C8-O9 -63°  3.1
5          C1-C2-C3-S4 -123°; C2-C3-S4-C5 65°; C3-S4-C5-C6 143°; C5-C6-C7-C8 118°; C6-C7-C8-O9 179°     3.8